Bond dissociation enthalpies, calculated (gas phase, 298.15 K, from a machine-learned potential, ±0.02 eV)

COc1cnn[nH]1:

bond	radicals formed	bond dissociation enthalpy (eV)
C-O	methyl radical ([CH3]) + [O]c1cnn[nH]1	2.471
N-H	COC1=CN=N[N]1 + hydrogen atom ([H])	4.036
C-H	[CH2]Oc1cnn[nH]1 + hydrogen atom ([H])	4.317
C-O	methoxy radical (C[O]) + [c]1cnn[nH]1	4.661
C-H	COc1[c]nn[nH]1 + hydrogen atom ([H])	5.203

CC#CN1C=CCC1:

bond	radicals formed	bond dissociation enthalpy (eV)
C-H	CC#CN1C=C[CH]C1 + hydrogen atom ([H])	3.504
C-H	[CH2]C#CN1C=CCC1 + hydrogen atom ([H])	3.809
C-H	CC#CN1[CH]CC=C1 + hydrogen atom ([H])	3.919
C-N	[C]#CC + C1=C[N]CC1	4.208
C-C	methyl radical ([CH3]) + [C]#CN1C=CCC1	4.467
C-H	CC#CN1C=[C]CC1 + hydrogen atom ([H])	5.087
C-H	CC#CN1[C]=CCC1 + hydrogen atom ([H])	5.101